**Computed deprotonation enthalpies (isolated molecules, 298.15 K, machine-learned potential, ±1.9 kJ/mol)**

C=CCC(C)O:

ion formed,atom,deprotonation enthalpy (kJ/mol)
C=CCC(C)[O-],O,1561

C=CCC(O)CB(O)O:

ion formed,atom,deprotonation enthalpy (kJ/mol)
C=CCC(O)CB([O-])O,O,1495

C=CCC(O)CC=O:

ion formed,atom,deprotonation enthalpy (kJ/mol)
C=CCC(O)[CH-]C=O,C,1476
C=CCC([O-])CC=O,O,1518

C=CCC(O)CCC:

ion formed,atom,deprotonation enthalpy (kJ/mol)
C=CCC([O-])CCC,O,1552

C=CCC(O)CF:

ion formed,atom,deprotonation enthalpy (kJ/mol)
C=CCC([O-])CF,O,1528

C=CCC(O)CSC:

ion formed,atom,deprotonation enthalpy (kJ/mol)
C=CCC([O-])CSC,O,1530

C=CCCC(N)O:

ion formed,atom,deprotonation enthalpy (kJ/mol)
C=CCCC(N)[O-],O,1540
C=CCCC([NH-])O,N,1588